**Electron affinities of radicals, calculated (gas phase, 298.15 K, from a machine-learned potential, ±0.5 kcal/mol)**

radical	anion	electron affinity (kcal/mol)
NCC1=Nc2ccc([N+](=O)[O-])cc2[N]1	NCc1nc2ccc([N+](=O)[O-])cc2[n-]1	90.3
NCC1=Nc2ccccc2[N]1	NCc1nc2ccccc2[n-]1	73.4
[NH]c1ccc2nc(C(=O)O)[nH]c2c1	[NH-]c1ccc2nc(C(=O)O)[nH]c2c1	52.5
Nc1ccc2nc(C([O])=O)[nH]c2c1	Nc1ccc2nc(C(=O)[O-])[nH]c2c1	92.1
Nc1ccc2c(c1)[N]C(C(=O)O)=N2	Nc1ccc2nc(C(=O)O)[n-]c2c1	77.7
[NH]c1ccc2nc(CO)[nH]c2c1	[NH-]c1ccc2nc(CO)[nH]c2c1	38.7
Nc1ccc2nc(C[O])[nH]c2c1	Nc1ccc2nc(C[O-])[nH]c2c1	61.6
Nc1ccc2c(c1)[N]C(CO)=N2	Nc1ccc2nc(CO)[n-]c2c1	67.2
[NH]c1ccc2nc(Cc3ccccc3)[nH]c2c1	[NH-]c1ccc2nc(Cc3ccccc3)[nH]c2c1	36.1
Nc1ccc2c(c1)[N]C(Cc1ccccc1)=N2	Nc1ccc2nc(Cc3ccccc3)[n-]c2c1	63.1
[NH]c1ccc2nc(O)[nH]c2c1	[NH-]c1ccc2nc(O)[nH]c2c1	33.7
Nc1ccc2nc([O])[nH]c2c1	Nc1ccc2nc([O-])[nH]c2c1	53.8
Nc1ccc2c(c1)[N]C(O)=N2	Nc1ccc2nc(O)[n-]c2c1	59.3
[NH]c1ccc2nc(S)[nH]c2c1	[NH-]c1ccc2nc(S)[nH]c2c1	39.9
Nc1ccc2nc([S])[nH]c2c1	Nc1ccc2nc([S-])[nH]c2c1	59.8
Nc1ccc2c(c1)[N]C(S)=N2	Nc1ccc2nc(S)[n-]c2c1	63.1
[NH]c1ccc2nc[nH]c2c1	[NH-]c1ccc2nc[nH]c2c1	36.7
Nc1ccc2c(c1)[N]C=N2	Nc1ccc2nc[n-]c2c1	61.8
[NH]c1nc2ccc(-c3ccccc3)cc2[nH]1	[NH-]c1nc2ccc(-c3ccccc3)cc2[nH]1	54.2
NC1=Nc2ccc(-c3ccccc3)cc2[N]1	Nc1nc2ccc(-c3ccccc3)cc2[n-]1	63.5
[NH]c1nc2ccc(Br)cc2[nH]1	[NH-]c1nc2ccc(Br)cc2[nH]1	56.9
NC1=Nc2ccc(Br)cc2[N]1	Nc1nc2ccc(Br)cc2[n-]1	67.0
[NH]c1nc2ccc(C=O)cc2[nH]1	[NH-]c1nc2ccc(C=O)cc2[nH]1	64.7
NC1=Nc2ccc(C=O)cc2[N]1	Nc1nc2ccc(C=O)cc2[n-]1	71.9
[NH]c1nc2ccc(Cc3ccccc3)cc2[nH]1	[NH-]c1nc2ccc(Cc3ccccc3)cc2[nH]1	51.8
NC1=Nc2ccc(Cc3ccccc3)cc2[N]1	Nc1nc2ccc(Cc3ccccc3)cc2[n-]1	61.4